Calculated positions (nm), relaxed molecules. Atoms in the order of the SMILES, hydrogens last

CCCC(N)(O)O

{"atoms": ["C", "C", "C", "C", "N", "O", "O", "H", "H", "H", "H", "H", "H", "H", "H", "H", "H", "H"],
 "positions": [[0.1956, 0.1723, -0.0265], [0.0541, 0.1187, -0.0431], [0.0387, -0.0183, 0.0211], [-0.1005, -0.0777, 0.0083], [-0.1186, -0.2086, 0.0682], [-0.1275, -0.0906, -0.1286], [-0.189, 0.0098, 0.0726], [0.2684, 0.1056, -0.0728], [0.2217, 0.1817, 0.079], [0.2065, 0.2705, -0.0723], [-0.0175, 0.1874, 0.0018], [0.0291, 0.1115, -0.1489], [0.0621, -0.0124, 0.1276], [0.1088, -0.0888, -0.0243], [-0.0553, -0.2749, 0.0254], [-0.0974, -0.2044, 0.167], [-0.2067, -0.1446, -0.1364], [-0.2725, -0.0371, 0.082]]}

N#CC(=O)CC=O

{"atoms": ["N", "C", "C", "O", "C", "C", "O", "H", "H", "H"],
 "positions": [[0.0357, 0.2771, -0.0658], [0.0067, 0.1863, -0.0002], [-0.0356, 0.0688, 0.0785], [-0.0529, 0.0777, 0.1972], [-0.0558, -0.0575, -0.0008], [0.0759, -0.1136, -0.0498], [0.1826, -0.0664, -0.02], [-0.1201, -0.0385, -0.0872], [-0.105, -0.1314, 0.0625], [0.0684, -0.2024, -0.1145]]}

FC(F)c1cccc([SiH3])c1

{"atoms": ["F", "C", "F", "C", "C", "C", "C", "C", "Si", "C", "H", "H", "H", "H", "H", "H", "H", "H"],
 "positions": [[0.3087, -0.0842, 0.0474], [0.204, -0.1316, 0.1197], [0.2118, -0.2673, 0.118], [0.0739, -0.0856, 0.0609], [-0.0404, -0.1639, 0.0754], [-0.1616, -0.1184, 0.0253], [-0.1688, 0.0048, -0.0388], [-0.0551, 0.0847, -0.0544], [-0.0643, 0.2484, -0.1432], [0.0662, 0.0377, -0.0031], [0.2186, -0.0996, 0.2229], [-0.0338, -0.2597, 0.1248], [-0.2505, -0.179, 0.0362], [-0.2643, 0.0392, -0.0765], [0.0307, 0.3432, -0.0819], [-0.2018, 0.301, -0.1331], [-0.0297, 0.2332, -0.286], [0.1563, 0.0969, -0.0133]]}

NCCO/C=C/[C@H]1CO1

{"atoms": ["N", "C", "C", "O", "C", "C", "C", "C", "O", "H", "H", "H", "H", "H", "H", "H", "H", "H", "H", "H"],
 "positions": [[-0.1984, -0.2773, -0.1007], [-0.0718, -0.2368, -0.1605], [-0.0022, -0.1388, -0.0697], [-0.0829, -0.0219, -0.0646], [-0.0402, 0.077, 0.0171], [0.0703, 0.078, 0.0921], [0.1039, 0.1948, 0.1766], [0.1522, 0.3212, 0.12], [0.0179, 0.3082, 0.1674], [-0.2472, -0.3416, -0.1615], [-0.2577, -0.196, -0.0901], [-0.0818, -0.1911, -0.2596], [-0.008, -0.3247, -0.1708], [0.097, -0.1132, -0.108], [0.0074, -0.1808, 0.0307], [-0.108, 0.1611, 0.0165], [0.1384, -0.0057, 0.0955], [0.1345, 0.1721, 0.2783], [0.1616, 0.3289, 0.0124], [0.215, 0.3866, 0.1791]]}